# Conformers (computed, isolated molecules, atoms numbered as in the SMILES, hydrogens last, ±0.1 kcal/mol)

## CC(=O)NCC(=N)OCS

{"conformer": "1", "shape": "C1-C2-N4-C5 -177°; C2-N4-C5-C6 -96°; N4-C5-C6-N7 8°; C5-C6-O8-C9 -177°; C6-O8-C9-S10 78°", "relative_energy_kcal_per_mol": 0.00}
{"conformer": "2", "shape": "C1-C2-N4-C5 174°; C2-N4-C5-C6 -79°; N4-C5-C6-N7 83°; C5-C6-O8-C9 173°; C6-O8-C9-S10 -77°", "relative_energy_kcal_per_mol": 0.08}
{"conformer": "3", "shape": "C1-C2-N4-C5 173°; C2-N4-C5-C6 -78°; N4-C5-C6-N7 84°; C5-C6-O8-C9 172°; C6-O8-C9-S10 -76°", "relative_energy_kcal_per_mol": 0.08}
{"conformer": "4", "shape": "C1-C2-N4-C5 179°; C2-N4-C5-C6 -80°; N4-C5-C6-N7 79°; C5-C6-O8-C9 178°; C6-O8-C9-S10 78°", "relative_energy_kcal_per_mol": 0.64}
{"conformer": "5", "shape": "C1-C2-N4-C5 3°; C2-N4-C5-C6 84°; N4-C5-C6-N7 3°; C5-C6-O8-C9 -178°; C6-O8-C9-S10 77°", "relative_energy_kcal_per_mol": 1.65}

## CC(=O)NCC(=N)OCc1ccc(N)cc1

{"conformer": "1", "shape": "C1-C2-N4-C5 163°; C2-N4-C5-C6 -76°; N4-C5-C6-N7 103°; C5-C6-O8-C9 157°; C6-O8-C9-C10 -78°", "relative_energy_kcal_per_mol": 0.00}
{"conformer": "2", "shape": "C1-C2-N4-C5 179°; C2-N4-C5-C6 98°; N4-C5-C6-N7 -8°; C5-C6-O8-C9 177°; C6-O8-C9-C10 179°", "relative_energy_kcal_per_mol": 0.60}
{"conformer": "3", "shape": "C1-C2-N4-C5 -176°; C2-N4-C5-C6 -108°; N4-C5-C6-N7 9°; C5-C6-O8-C9 -180°; C6-O8-C9-C10 -179°", "relative_energy_kcal_per_mol": 0.67}
{"conformer": "4", "shape": "C1-C2-N4-C5 -179°; C2-N4-C5-C6 179°; N4-C5-C6-N7 0°; C5-C6-O8-C9 179°; C6-O8-C9-C10 -180°", "relative_energy_kcal_per_mol": 1.03}
{"conformer": "5", "shape": "C1-C2-N4-C5 -178°; C2-N4-C5-C6 -167°; N4-C5-C6-N7 152°; C5-C6-O8-C9 -179°; C6-O8-C9-C10 -175°", "relative_energy_kcal_per_mol": 1.40}